# Enthalpies of isomers, computed (gas phase, 298.15 K)

## C8H16N2S (±0.009 eV)

{"isomer": "CN(C)[C@H]1NCC[C@@H]2SC[C@@H]12", "delta_h_relative_to_the_lowest_isomer_listed_ev": 0.370}
{"isomer": "CN(C)[C@H]1NCC[C@H]2SC[C@H]21", "delta_h_relative_to_the_lowest_isomer_listed_ev": 0.037}
{"isomer": "CN(C)[C@H]1NCC[C@H]2SC[C@@H]21", "delta_h_relative_to_the_lowest_isomer_listed_ev": 0.225}
{"isomer": "CN(C)[C@H]1NCC[C@@H]2SC[C@H]12", "delta_h_relative_to_the_lowest_isomer_listed_ev": 0.000}

## C13H18N4O2S (±0.013 eV)

{"isomer": "Cc1cc(C=O)cc(NC(=O)[C@H]2SCNC[C@H]2NN)c1", "delta_h_relative_to_the_lowest_isomer_listed_ev": 0.000}
{"isomer": "Cc1cc(C=O)cc(NC(=O)[C@H]2SCNC[C@@H]2NN)c1", "delta_h_relative_to_the_lowest_isomer_listed_ev": 0.103}

## C6H13NO (±0.008 eV)

{"isomer": "C/C(=N\\O)C(C)(C)C", "delta_h_relative_to_the_lowest_isomer_listed_ev": 0.000}
{"isomer": "C/C(=N/O)C(C)(C)C", "delta_h_relative_to_the_lowest_isomer_listed_ev": 0.170}

## C7H4F4N2O2 (±0.03 eV)

{"isomer": "NC(=O)c1cc(OC(F)(F)F)cc(F)n1", "delta_h_relative_to_the_lowest_isomer_listed_ev": 0.000}
{"isomer": "COC(=O)c1cnc(C(F)(F)F)c(F)n1", "delta_h_relative_to_the_lowest_isomer_listed_ev": 1.113}
{"isomer": "O=C(COC(F)(F)F)c1nnccc1F", "delta_h_relative_to_the_lowest_isomer_listed_ev": 2.402}

## C6H10BNO2S (±0.02 eV)

{"isomer": "CC(C)c1ncc(B(O)O)s1", "delta_h_relative_to_the_lowest_isomer_listed_ev": 0.000}
{"isomer": "CCOB(OC)c1cncs1", "delta_h_relative_to_the_lowest_isomer_listed_ev": 1.300}
{"isomer": "N[C@H](Cc1cccs1)B(O)O", "delta_h_relative_to_the_lowest_isomer_listed_ev": 0.510}

## C5H8N2O2S (±0.02 eV)

{"isomer": "CN(O)c1nscc1CO", "delta_h_relative_to_the_lowest_isomer_listed_ev": 1.907}
{"isomer": "COc1cc([S@](C)=O)n[nH]1", "delta_h_relative_to_the_lowest_isomer_listed_ev": 1.874}
{"isomer": "CSCOC(=O)NCC#N", "delta_h_relative_to_the_lowest_isomer_listed_ev": 0.000}
{"isomer": "CCOc1csc(NO)n1", "delta_h_relative_to_the_lowest_isomer_listed_ev": 1.926}

## C12H10O (±0.01 eV)

{"isomer": "C#C/C=C\\c1cccc(C(C)=O)c1", "delta_h_relative_to_the_lowest_isomer_listed_ev": 0.003}
{"isomer": "C#C/C=C/c1cccc(C(C)=O)c1", "delta_h_relative_to_the_lowest_isomer_listed_ev": 0.000}

## C11H17F3N2O3 (±0.013 eV)

{"isomer": "O/N=C/[C@H]1NCC[C@@]2(OC(F)(F)F)C[C@H](O)CC[C@H]12", "delta_h_relative_to_the_lowest_isomer_listed_ev": 0.131}
{"isomer": "O/N=C/[C@H]1NCC[C@]2(OC(F)(F)F)C[C@H](O)CC[C@@H]12", "delta_h_relative_to_the_lowest_isomer_listed_ev": 0.000}
{"isomer": "O/N=C/[C@H]1NCC[C@]2(OC(F)(F)F)C[C@H](O)CC[C@H]12", "delta_h_relative_to_the_lowest_isomer_listed_ev": 0.069}
{"isomer": "O/N=C/[C@H]1NCC[C@]2(OC(F)(F)F)C[C@@H](O)CC[C@@H]12", "delta_h_relative_to_the_lowest_isomer_listed_ev": 0.039}